Electron affinities of radicals, computed (gas phase, 298.15 K, ±0.6 kcal/mol)

{"radical": "[O]Cc1cc2ccc(C(=O)O)cc2o1", "anion": "O=C(O)c1ccc2cc(C[O-])oc2c1", "electron_affinity_kcal_per_mol": 60.2}
{"radical": "[O]Cc1cc2ccc(C=O)cc2o1", "anion": "O=Cc1ccc2cc(C[O-])oc2c1", "electron_affinity_kcal_per_mol": 61.3}
{"radical": "[O]c1cc2ccc(C(=O)O)cc2o1", "anion": "O=C(O)c1ccc2cc([O-])oc2c1", "electron_affinity_kcal_per_mol": 65.6}
{"radical": "O=C(O)c1ccc2cc([S])oc2c1", "anion": "O=C(O)c1ccc2cc([S-])oc2c1", "electron_affinity_kcal_per_mol": 67.7}
{"radical": "[O]C(=O)c1ccc2cc(O)oc2c1", "anion": "O=C([O-])c1ccc2cc(O)oc2c1", "electron_affinity_kcal_per_mol": 83.2}
{"radical": "[O]C(=O)c1ccc2cc(CO)oc2c1", "anion": "O=C([O-])c1ccc2cc(CO)oc2c1", "electron_affinity_kcal_per_mol": 85.6}
{"radical": "[O]C(=O)c1ccc2cc(S)oc2c1", "anion": "O=C([O-])c1ccc2cc(S)oc2c1", "electron_affinity_kcal_per_mol": 86.0}
{"radical": "[O]C(=O)c1ccc2cc(Br)oc2c1", "anion": "O=C([O-])c1ccc2cc(Br)oc2c1", "electron_affinity_kcal_per_mol": 86.9}
{"radical": "[O]C(=O)c1ccc2cc(C(F)(F)F)oc2c1", "anion": "O=C([O-])c1ccc2cc(C(F)(F)F)oc2c1", "electron_affinity_kcal_per_mol": 90.1}
{"radical": "[O]C(=O)c1ccc2cc([N+](=O)[O-])oc2c1", "anion": "O=C([O-])c1ccc2cc([N+](=O)[O-])oc2c1", "electron_affinity_kcal_per_mol": 94.2}
{"radical": "[O]C(=O)c1cc2ccc(C=O)cc2o1", "anion": "O=Cc1ccc2cc(C(=O)[O-])oc2c1", "electron_affinity_kcal_per_mol": 96.3}